## Bond dissociation enthalpy by substituent (computed, isolated molecules, 298.15 K, machine-learned potential, ±0.6 kcal/mol)

| substituent | molecule | product | bond dissociation enthalpy (kcal/mol) |
| --- | --- | --- | --- |
| aminomethyl | NCC(CN)NC(=O)c1ccccc1 | NCC(CN)NC(=O)c1[c]cccc1 + [H] | 111.1 |
| isopropyl | CC(C)C(CN)NC(=O)c1ccccc1 | CC(C)C(CN)NC(=O)c1[c]cccc1 + [H] | 112.4 |
| vinyl | C=CC(CN)NC(=O)c1ccccc1 | C=CC(CN)NC(=O)c1[c]cccc1 + [H] | 110.9 |
| chloro | NCC(Cl)NC(=O)c1ccccc1 | NCC(Cl)NC(=O)c1[c]cccc1 + [H] | 111.0 |
| H | NCCNC(=O)c1ccccc1 | NCCNC(=O)c1[c]cccc1 + [H] | 111.1 |
| dimethylamino | CN(C)C(CN)NC(=O)c1ccccc1 | CN(C)C(CN)NC(=O)c1[c]cccc1 + [H] | 111.3 |
| bromo | NCC(Br)NC(=O)c1ccccc1 | NCC(Br)NC(=O)c1[c]cccc1 + [H] | 113.5 |
| ethyl | CCC(CN)NC(=O)c1ccccc1 | CCC(CN)NC(=O)c1[c]cccc1 + [H] | 111.0 |
| methoxycarbonyl | COC(=O)C(CN)NC(=O)c1ccccc1 | COC(=O)C(CN)NC(=O)c1[c]cccc1 + [H] | 112.1 |
| methyl | CC(CN)NC(=O)c1ccccc1 | CC(CN)NC(=O)c1[c]cccc1 + [H] | 111.0 |
| hydroxy | NCC(O)NC(=O)c1ccccc1 | NCC(O)NC(=O)c1[c]cccc1 + [H] | 111.6 |
| acetamido | CC(=O)NC(CN)NC(=O)c1ccccc1 | CC(=O)NC(CN)NC(=O)c1[c]cccc1 + [H] | 109.2 |